Electron affinities of radicals, calculated (gas phase, 298.15 K, ±2 kJ/mol)

radical: anion | electron affinity (kJ/mol)
CC(C)(C)N([S])C(=O)O: CC(C)(C)N([S-])C(=O)O | 235.9
[CH2]C(=O)ON(CF)C(=O)O: [CH2-]C(=O)ON(CF)C(=O)O | 275.4
CC(C)(C)N(C([O])=O)c1ccc(F)cc1: CC(C)(C)N(C(=O)[O-])c1ccc(F)cc1 | 336.5
CC(C)(C)N(OC(F)(F)F)C([O])=O: CC(C)(C)N(OC(F)(F)F)C(=O)[O-] | 389.6
CC(=O)ON(CF)C([O])=O: CC(=O)ON(CF)C(=O)[O-] | 420.2
CC(C)(C)N(C([O])=O)C(=O)O: CC(C)(C)N(C(=O)[O-])C(=O)O | 436.2